Calculated reaction enthalpies from bond strengths (isolated molecules, 298.15 K, bond dissociation enthalpies in kJ/mol, machine-learned potential, ±2 kJ/mol)

CCNC(=O)c1cccc(SC)c1 + Br -> CBr + CNC(=O)c1cccc(SC)c1: ΔH 29.3 kJ/mol
  broken: C-C in CCNC(=O)c1cccc(SC)c1 348.3, Br-H in Br 364.7
  formed: C-Br in CBr 293.5, C-H in CNC(=O)c1cccc(SC)c1 390.2

N#CCc1cccs1 + BrBr -> Brc1cccs1 + N#CCBr: ΔH 12.2 kJ/mol
  broken: C-C in N#CCc1cccs1 412.4, Br-Br in BrBr 192.5
  formed: C-Br in Brc1cccs1 350.0, C-Br in N#CCBr 242.7

O=C(O)CNc1cccc(Br)c1 + ClCl -> O=C(O)CNCl + Clc1cccc(Br)c1: ΔH 16.7 kJ/mol
  broken: N-C in O=C(O)CNc1cccc(Br)c1 424.0, Cl-Cl in ClCl 242.0
  formed: N-Cl in O=C(O)CNCl 246.3, C-Cl in Clc1cccc(Br)c1 403.0